Bonds broken and formed, computed (isolated molecules, 298.15 K, bond dissociation enthalpies in kJ/mol, ±1.9 kJ/mol):

C#CCC(=O)NCOC + F (hydrogen fluoride) -> COCNC(=O)CF + C#C (acetylene): ΔH 69.8 kJ/mol
  broken: C-C in C#CCC(=O)NCOC 510.3, F-H in F (hydrogen fluoride) 570.3
  formed: C-F in COCNC(=O)CF 453.6, C-H in C#C (acetylene) 557.2

NC=C[SiH3] + Cl (hydrogen chloride) -> [SiH3]C=CCl + N (ammonia): ΔH 20.5 kJ/mol
  broken: C-N in NC=C[SiH3] 428.1, Cl-H in Cl (hydrogen chloride) 431.1
  formed: C-Cl in [SiH3]C=CCl 390.1, N-H in N (ammonia) 448.6